Vibrations of CO[C@@H]1CCCNCC1, C7H15NO, computed (gas phase, harmonic):

Frequencies (harmonic, cm-1): 89, 113, 144, 203, 254, 278, 315, 340, 365, 458, 490, 538, 657, 719, 778, 844, 861, 891, 914, 943, 990, 1033, 1057, 1086, 1108, 1144, 1164, 1183, 1194, 1215, 1222, 1254, 1276, 1293, 1305, 1365, 1371, 1374, 1398, 1409, 1411, 1423, 1465, 1477, 1485, 1487, 1502, 1507, 1509, 1521, 1523, 2958, 2971, 2994, 3000, 3041, 3044, 3049, 3052, 3055, 3079, 3090, 3094, 3096, 3131, 3557
Zero-point energy: 6.023 eV
Entropy at 298.15 K (vibrations below 60 cm^-1 counted as 60): 387.8 J/(mol K)
Rotational constants (GHz): 2.620, 1.298, 1.041